## Computed conformers (isolated molecules, atoms numbered as in the SMILES, hydrogens last, machine-learned potential, ±0.1 kcal/mol)

### CC(=O)N[C@H](C=O)C(=O)c1nnno1

{"conformer": "1", "shape": "C1-C2-N4-C5 -176°; C2-N4-C5-C6 167°; N4-C5-C6-O7 3°; N4-C5-C8-O9 -154°; C5-C8-C10-N11 25°", "energy_above_the_lowest_kcal_per_mol": 0.00}
{"conformer": "2", "shape": "C1-C2-N4-C5 -176°; C2-N4-C5-C6 -180°; N4-C5-C6-O7 -5°; N4-C5-C8-O9 29°; C5-C8-C10-N11 -12°", "energy_above_the_lowest_kcal_per_mol": 0.41}
{"conformer": "3", "shape": "C1-C2-N4-C5 -176°; C2-N4-C5-C6 -88°; N4-C5-C6-O7 -127°; N4-C5-C8-O9 11°; C5-C8-C10-N11 19°", "energy_above_the_lowest_kcal_per_mol": 1.64}
{"conformer": "4", "shape": "C1-C2-N4-C5 177°; C2-N4-C5-C6 -55°; N4-C5-C6-O7 -48°; N4-C5-C8-O9 6°; C5-C8-C10-N11 0°", "energy_above_the_lowest_kcal_per_mol": 2.14}

### CC(=O)N[C@H](C=O)c1nc([N+](=O)[O-])cc(S(C)(=O)=O)c1C(N)=O

{"conformer": "1", "shape": "C1-C2-N4-C5 -173°; C2-N4-C5-C6 -180°; N4-C5-C6-O7 1°; N4-C5-C8-N9 57°; N9-C10-N11-O12 -11°; hydrogen bond N22-H···O3 1.91 Å", "energy_above_the_lowest_kcal_per_mol": 0.00}
{"conformer": "2", "shape": "C1-C2-N4-C5 -169°; C2-N4-C5-C6 -160°; N4-C5-C6-O7 -141°; N4-C5-C8-N9 50°; N9-C10-N11-O12 169°; hydrogen bond N22-H···O3 1.99 Å", "energy_above_the_lowest_kcal_per_mol": 3.34}
{"conformer": "3", "shape": "C1-C2-N4-C5 177°; C2-N4-C5-C6 -175°; N4-C5-C6-O7 13°; N4-C5-C8-N9 -144°; N9-C10-N11-O12 -7°; hydrogen bond N22-H···O18 2.08 Å", "energy_above_the_lowest_kcal_per_mol": 5.55}
{"conformer": "4", "shape": "C1-C2-N4-C5 -175°; C2-N4-C5-C6 178°; N4-C5-C6-O7 -4°; N4-C5-C8-N9 38°; N9-C10-N11-O12 175°; hydrogen bond N22-H···O18 2.17 Å", "energy_above_the_lowest_kcal_per_mol": 6.29}
{"conformer": "5", "shape": "C1-C2-N4-C5 -176°; C2-N4-C5-C6 -109°; N4-C5-C6-O7 -111°; N4-C5-C8-N9 28°; N9-C10-N11-O12 172°; hydrogen bond N22-H···O18 2.03 Å", "energy_above_the_lowest_kcal_per_mol": 6.67}

### CC(=O)N[C@H](CCO)[P@](C)c1nc[nH]c1Br

{"conformer": "1", "shape": "C1-C2-N4-C5 -175°; C2-N4-C5-C6 -97°; N4-C5-C6-C7 58°; C5-C6-C7-O8 59°; C6-C7-O8-H26 -80°; hydrogen bond O8-H···O3 1.92 Å", "energy_above_the_lowest_kcal_per_mol": 0.00}
{"conformer": "2", "shape": "C1-C2-N4-C5 -176°; C2-N4-C5-C6 -7°; N4-C5-C6-C7 -80°; C5-C6-C7-O8 59°; C6-C7-O8-H26 35°; hydrogen bond N4-H···N12 2.06 Å; hydrogen bond O8-H···O3 1.81 Å", "energy_above_the_lowest_kcal_per_mol": 2.90}
{"conformer": "3", "shape": "C1-C2-N4-C5 -173°; C2-N4-C5-C6 -77°; N4-C5-C6-C7 171°; C5-C6-C7-O8 -175°; C6-C7-O8-H26 60°; hydrogen bond N4-H···N12 2.12 Å", "energy_above_the_lowest_kcal_per_mol": 3.70}
{"conformer": "4", "shape": "C1-C2-N4-C5 -178°; C2-N4-C5-C6 -114°; N4-C5-C6-C7 68°; C5-C6-C7-O8 -180°; C6-C7-O8-H26 65°", "energy_above_the_lowest_kcal_per_mol": 4.57}
{"conformer": "5", "shape": "C1-C2-N4-C5 174°; C2-N4-C5-C6 44°; N4-C5-C6-C7 158°; C5-C6-C7-O8 -61°; C6-C7-O8-H26 176°; hydrogen bond N4-H···N12 2.24 Å", "energy_above_the_lowest_kcal_per_mol": 4.69}

### CC(=O)N[C@H](CCO)[P@@](C)c1nc[nH]c1Br

{"conformer": "1", "shape": "C1-C2-N4-C5 178°; C2-N4-C5-C6 -70°; N4-C5-C6-C7 135°; C5-C6-C7-O8 -61°; C6-C7-O8-H26 -6°; hydrogen bond N4-H···N12 2.07 Å; hydrogen bond O8-H···O3 1.95 Å", "energy_above_the_lowest_kcal_per_mol": 0.00}
{"conformer": "2", "shape": "C1-C2-N4-C5 -175°; C2-N4-C5-C6 -100°; N4-C5-C6-C7 86°; C5-C6-C7-O8 -65°; C6-C7-O8-H26 73°; hydrogen bond O8-H···O3 1.90 Å", "energy_above_the_lowest_kcal_per_mol": 2.20}
{"conformer": "3", "shape": "C1-C2-N4-C5 174°; C2-N4-C5-C6 -134°; N4-C5-C6-C7 12°; C5-C6-C7-O8 -67°; C6-C7-O8-H26 -19°; hydrogen bond N4-H···O8 2.05 Å; hydrogen bond O8-H···N12 1.92 Å", "energy_above_the_lowest_kcal_per_mol": 2.77}
{"conformer": "4", "shape": "C1-C2-N4-C5 -178°; C2-N4-C5-C6 -103°; N4-C5-C6-C7 -52°; C5-C6-C7-O8 -67°; C6-C7-O8-H26 88°; hydrogen bond N4-H···N12 2.12 Å; hydrogen bond O8-H···N12 2.01 Å", "energy_above_the_lowest_kcal_per_mol": 3.04}
{"conformer": "5", "shape": "C1-C2-N4-C5 17°; C2-N4-C5-C6 -131°; N4-C5-C6-C7 63°; C5-C6-C7-O8 59°; C6-C7-O8-H26 70°", "energy_above_the_lowest_kcal_per_mol": 4.81}

### CC(=O)N[C@H](CCc1cccc(N)c1)c1ccncc1

{"conformer": "1", "shape": "C1-C2-N4-C5 171°; C2-N4-C5-C6 -89°; N4-C5-C6-C7 -74°; C5-C6-C7-C8 59°; C6-C7-C8-C9 70°", "energy_above_the_lowest_kcal_per_mol": 0.00}
{"conformer": "2", "shape": "C1-C2-N4-C5 170°; C2-N4-C5-C6 -145°; N4-C5-C6-C7 72°; C5-C6-C7-C8 -66°; C6-C7-C8-C9 -71°", "energy_above_the_lowest_kcal_per_mol": 0.32}
{"conformer": "3", "shape": "C1-C2-N4-C5 -177°; C2-N4-C5-C6 -77°; N4-C5-C6-C7 178°; C5-C6-C7-C8 -54°; C6-C7-C8-C9 -39°", "energy_above_the_lowest_kcal_per_mol": 1.45}
{"conformer": "4", "shape": "C1-C2-N4-C5 -178°; C2-N4-C5-C6 -78°; N4-C5-C6-C7 172°; C5-C6-C7-C8 -178°; C6-C7-C8-C9 -94°", "energy_above_the_lowest_kcal_per_mol": 2.13}
{"conformer": "5", "shape": "C1-C2-N4-C5 -176°; C2-N4-C5-C6 -153°; N4-C5-C6-C7 176°; C5-C6-C7-C8 178°; C6-C7-C8-C9 -92°", "energy_above_the_lowest_kcal_per_mol": 2.38}

### CC(=O)N[C@](CN)(S[C@H]1CCCOC1)C(=O)c1nnon1

{"conformer": "1", "shape": "C1-C2-N4-C5 175°; C2-N4-C5-C6 -164°; N4-C5-C6-N7 29°; C5-C6-N7-H28 70°; N4-C5-S8-C9 30°; S8 on C9 equatorial; hydrogen bond N4-H···N7 2.13 Å", "energy_above_the_lowest_kcal_per_mol": 0.00}
{"conformer": "2", "shape": "C1-C2-N4-C5 179°; C2-N4-C5-C6 51°; N4-C5-C6-N7 -103°; C5-C6-N7-H28 77°; N4-C5-S8-C9 -60°; S8 on C9 equatorial; hydrogen bond N7-H···O3 2.14 Å", "energy_above_the_lowest_kcal_per_mol": 0.64}
{"conformer": "3", "shape": "C1-C2-N4-C5 -163°; C2-N4-C5-C6 -57°; N4-C5-C6-N7 93°; C5-C6-N7-H28 -52°; N4-C5-S8-C9 70°; S8 on C9 equatorial; hydrogen bond N7-H···O3 2.03 Å", "energy_above_the_lowest_kcal_per_mol": 0.73}
{"conformer": "4", "shape": "C1-C2-N4-C5 169°; C2-N4-C5-C6 65°; N4-C5-C6-N7 69°; C5-C6-N7-H28 -70°; N4-C5-S8-C9 134°", "energy_above_the_lowest_kcal_per_mol": 1.07}
{"conformer": "5", "shape": "C1-C2-N4-C5 9°; C2-N4-C5-C6 -173°; N4-C5-C6-N7 -53°; C5-C6-N7-H28 165°; N4-C5-S8-C9 5°; S8 on C9 equatorial", "energy_above_the_lowest_kcal_per_mol": 1.68}